## Bond strengths of OC(Cc1ccncc1)C(O)c1ccc(F)cc1 (calculated, isolated molecules, 298.15 K, from a machine-learned potential, ±3 kJ/mol)

| bond | radicals formed | bond dissociation enthalpy (kJ/mol) |
| --- | --- | --- |
| C-O | hydroxyl radical ([OH]) + OC([CH]Cc1ccncc1)c1ccc(F)cc1 | 411 |
| C-C | O[CH]C(O)c1ccc(F)cc1 + [CH2]c1ccncc1 | 326 |
| C-C | [CH2]C(O)C(O)c1ccc(F)cc1 + [c]1ccncc1 | 436 |
| C-C | O[CH]Cc1ccncc1 + O[CH]c1ccc(F)cc1 | 316 |
| C-O | OC([CH]c1ccc(F)cc1)Cc1ccncc1 + hydroxyl radical ([OH]) | 366 |
| C-C | O[CH]C(O)Cc1ccncc1 + Fc1cc[c]cc1 | 421 |
| C-F | OC(Cc1ccncc1)C(O)c1cc[c]cc1 + fluorine atom ([F]) | 529 |
| O-H | [O]C(Cc1ccncc1)C(O)c1ccc(F)cc1 + hydrogen atom ([H]) | 449 |
| C-H | O[C](Cc1ccncc1)C(O)c1ccc(F)cc1 + hydrogen atom ([H]) | 391 |
| C-H | OC([CH]c1ccncc1)C(O)c1ccc(F)cc1 + hydrogen atom ([H]) | 381 |
| C-H | OC(Cc1[c]cncc1)C(O)c1ccc(F)cc1 + hydrogen atom ([H]) | 472 |
| C-H | OC(Cc1c[c]ncc1)C(O)c1ccc(F)cc1 + hydrogen atom ([H]) | 447 |
| C-H | O[C](c1ccc(F)cc1)C(O)Cc1ccncc1 + hydrogen atom ([H]) | 353 |
| O-H | [O]C(c1ccc(F)cc1)C(O)Cc1ccncc1 + hydrogen atom ([H]) | 446 |
| C-H | OC(Cc1ccncc1)C(O)c1[c]cc(F)cc1 + hydrogen atom ([H]) | 471 |
| C-H | OC(Cc1ccncc1)C(O)c1c[c]c(F)cc1 + hydrogen atom ([H]) | 482 |